Distorted molecules: computed forces (eV/Å, ±0.009) and positions (Å); atoms in the order of the SMILES, hydrogens last

COC(=O)C[C@@H](N)CF

Energy above the relaxed shape: 1.007 eV

Forces:
C1 -1.385 -3.177 -1.243
O2 0.355 -0.392 -0.115
C3 -0.102 0.014 -0.203
O4 -0.018 0.054 0.077
C5 -0.021 -0.005 0.036
C6 0.011 -0.012 -0.014
N7 -0.002 -0.002 0.005
C8 -0.002 -0.009 0.001
F9 0.006 0.000 0.001
H10 1.388 3.995 1.679
H11 -0.104 -0.243 -0.042
H12 -0.131 -0.251 -0.175
H13 0.002 0.004 0.001
H14 0.007 0.007 -0.010
H15 0.004 0.006 -0.005
H16 0.002 0.000 -0.002
H17 -0.003 0.005 0.002
H18 -0.002 0.003 0.001
H19 -0.004 0.006 0.006

Positions:
C1 3.089 -1.427 0.616
O2 1.952 -0.659 1.028
C3 1.071 -0.403 0.052
O4 1.213 -0.778 -1.086
C5 -0.090 0.403 0.569
C6 -1.145 0.653 -0.495
N7 -1.745 -0.612 -0.899
C8 -2.224 1.531 0.089
F9 -3.176 1.804 -0.886
H10 2.675 -2.671 0.091
H11 3.684 -1.567 1.511
H12 3.653 -0.889 -0.141
H13 0.310 1.342 0.957
H14 -0.526 -0.138 1.411
H15 -0.683 1.191 -1.330
H16 -2.532 -0.428 -1.508
H17 -1.070 -1.142 -1.435
H18 -1.818 2.483 0.431
H19 -2.730 1.019 0.907

O=C(CCO)[C@@H](O)[C@@H]1CO1

Energy above the relaxed shape: 0.375 eV

Forces:
O1 0.461 -0.457 0.624
C2 -0.751 0.790 0.521
C3 3.604 -0.299 0.298
C4 -1.974 -0.749 -0.691
O5 -0.076 -0.021 -0.829
C6 -0.652 1.910 0.730
O7 0.924 -1.239 -0.082
C8 0.914 -2.916 0.272
C9 -1.079 0.843 -0.914
O10 0.149 0.506 -0.028
H11 -0.358 -0.068 0.046
H12 -1.701 -0.325 -1.263
H13 1.006 0.937 -0.385
H14 0.090 0.018 0.611
H15 -0.018 0.096 1.108
H16 -0.086 -0.055 -0.170
H17 -0.575 0.658 -0.268
H18 0.354 0.415 0.179
H19 0.009 -0.137 0.052
H20 -0.242 0.092 0.190

Positions:
O1 0.581 -1.241 1.498
C2 0.103 -0.680 0.541
C3 0.490 -0.935 -0.842
C4 1.525 -2.110 -0.924
O5 2.741 -1.859 -0.284
C6 -0.968 0.351 0.786
O7 -1.247 0.537 2.170
C8 -0.600 1.762 0.251
C9 -1.587 2.627 -0.263
O10 -0.760 1.856 -1.163
H11 1.010 -0.039 -1.218
H12 -0.333 -1.105 -1.444
H13 0.970 -3.027 -0.522
H14 1.721 -2.288 -1.997
H15 2.515 -1.795 0.629
H16 -1.877 0.032 0.273
H17 -0.676 -0.135 2.616
H18 0.333 2.114 0.640
H19 -1.422 3.699 -0.298
H20 -2.611 2.297 -0.280

CSCOC(=O)/C=C/Cl

Energy above the relaxed shape: 0.963 eV

Forces:
C1 0.127 -0.861 -0.121
S2 -0.534 -0.749 0.473
C3 4.326 4.406 -4.407
O4 -1.984 -0.654 0.162
C5 0.166 0.222 0.122
O6 -0.052 -0.158 0.035
C7 0.084 -0.026 -0.099
C8 -0.010 0.009 -0.012
Cl9 0.013 -0.005 0.012
H10 0.034 0.020 -0.047
H11 -0.015 0.008 -0.035
H12 -0.133 -0.075 0.127
H13 -1.744 -2.126 1.685
H14 -0.279 -0.021 2.092
H15 0.004 0.003 0.010
H16 -0.002 0.005 0.003

Positions:
C1 0.945 -2.884 0.612
S2 1.978 -1.990 -0.562
C3 1.432 -0.465 0.021
O4 0.211 -0.033 -0.461
C5 -0.181 1.219 -0.166
O6 0.529 2.039 0.361
C7 -1.583 1.432 -0.582
C8 -2.145 2.614 -0.341
Cl9 -3.761 2.977 -0.774
H10 1.218 -2.627 1.633
H11 -0.105 -2.671 0.437
H12 1.127 -3.944 0.451
H13 2.248 0.347 -0.594
H14 1.671 -0.192 0.993
H15 -2.111 0.625 -1.067
H16 -1.609 3.417 0.142

C=C/C=C(\C(=C)C)C(=O)O

Energy above the relaxed shape: 8.469 eV

Forces:
C1 -0.283 -5.714 8.543
C2 8.784 -0.516 1.317
C3 -0.218 -0.513 2.175
C4 1.234 0.916 -5.297
C5 -1.137 -9.105 0.444
C6 6.253 9.494 -0.927
C7 -2.457 -3.896 -1.185
C8 23.249 5.664 -0.815
O9 -2.319 -0.474 -4.648
O10 -24.646 -8.156 10.616
H11 -0.368 6.880 -10.586
H12 -2.773 -0.949 0.688
H13 -2.961 0.854 -0.362
H14 -1.519 -1.192 0.608
H15 -2.193 -1.476 0.821
H16 -2.810 1.902 1.189
H17 0.217 -0.021 1.626
H18 1.617 1.319 -0.606
H19 0.497 1.669 -0.199
H20 1.834 3.314 -3.403

Positions:
C1 -2.524 0.981 -2.089
C2 -1.474 0.782 -1.382
C3 -1.235 -0.064 -0.231
C4 -0.117 -0.332 0.559
C5 1.180 0.326 0.115
C6 1.317 1.503 0.378
C7 2.322 -0.544 -0.211
C8 -0.065 -1.416 1.566
O9 0.978 -1.567 2.446
O10 -1.057 -1.554 1.974
H11 -2.551 1.467 -2.825
H12 -3.321 0.440 -1.765
H13 -0.315 0.993 -1.660
H14 -2.126 -0.427 0.170
H15 2.363 2.048 0.089
H16 0.646 2.244 0.474
H17 2.397 -1.345 0.491
H18 3.278 -0.180 -0.342
H19 2.018 -1.328 -0.991
H20 -1.270 -2.318 2.840

C=C[C@@H](OC)O/C=C\F

Energy above the relaxed shape: 6.376 eV

Forces:
C1 -13.218 -1.071 7.001
C2 3.474 2.132 -2.493
C3 10.135 2.460 9.197
O4 2.269 -5.079 4.451
C5 -4.069 -10.248 -6.041
O6 4.013 -0.265 3.236
C7 -4.872 4.437 -2.873
C8 0.018 0.869 -0.428
F9 0.821 -2.816 0.104
H10 2.093 0.654 -2.492
H11 10.253 0.506 -3.546
H12 -1.816 -2.312 1.520
H13 -11.156 2.276 -13.999
H14 0.944 0.454 2.234
H15 -1.594 7.500 4.752
H16 1.553 2.493 -1.361
H17 1.058 -2.133 0.518
H18 0.097 0.143 0.221

Positions:
C1 1.838 -1.585 -1.269
C2 1.025 -0.507 -1.341
C3 -0.327 -0.274 -0.832
O4 -0.759 -1.135 -0.020
C5 -1.958 -1.021 0.546
O6 -0.497 1.088 -0.291
C7 0.524 1.249 0.844
C8 0.543 2.457 1.448
F9 -0.089 3.681 1.122
H10 1.337 -2.279 -0.415
H11 2.671 -1.434 -1.577
H12 1.525 0.439 -1.956
H13 -0.861 -0.125 -1.467
H14 -2.713 -1.099 -0.416
H15 -2.228 -0.283 1.031
H16 -2.314 -2.034 1.146
H17 1.051 0.486 1.273
H18 1.205 2.606 2.279

CC(C)(C)CC(=O)COS(C)(=O)=O

Energy above the relaxed shape: 0.667 eV

Forces:
C1 0.805 1.544 0.864
C2 -0.842 -2.102 0.356
C3 -0.185 1.731 -0.170
C4 0.993 0.004 1.203
C5 1.865 4.261 -0.456
C6 -2.792 -1.697 -0.840
O7 1.538 1.444 -0.269
C8 -1.730 -1.076 1.304
O9 -1.146 0.712 0.492
S10 2.926 -2.553 0.341
C11 -0.370 -0.372 0.672
O12 -0.227 0.348 0.340
O13 -1.112 1.643 -1.742
H14 -0.003 -0.856 -0.719
H15 -0.381 -0.209 -0.173
H16 -0.194 0.281 -0.055
H17 0.114 -0.664 -0.647
H18 0.148 0.049 0.087
H19 -0.197 -0.480 0.186
H20 0.253 0.264 -0.208
H21 -0.997 -0.216 -0.511
H22 0.095 -0.082 -0.325
H23 -0.935 -1.241 0.797
H24 0.722 -1.872 0.461
H25 0.141 1.019 0.200
H26 1.470 -0.209 -1.088
H27 -0.167 -0.187 -0.193
H28 0.098 0.033 -0.126
H29 0.108 0.482 0.221

Positions:
C1 0.284 -0.634 2.245
C2 1.286 0.181 1.360
C3 2.621 0.229 2.111
C4 0.725 1.567 1.074
C5 1.492 -0.665 0.045
C6 0.311 -0.802 -0.782
O7 -0.562 -1.663 -0.574
C8 0.170 0.142 -1.991
O9 -1.017 -0.110 -2.733
S10 -2.451 0.499 -2.126
C11 -3.308 -0.994 -1.877
O12 -2.128 1.127 -0.896
O13 -3.058 1.151 -3.187
H14 0.171 -0.028 3.191
H15 -0.681 -0.701 1.777
H16 0.684 -1.629 2.480
H17 2.496 0.805 3.062
H18 3.320 0.804 1.497
H19 3.092 -0.723 2.287
H20 1.395 2.125 0.436
H21 -0.239 1.558 0.638
H22 0.633 2.106 2.031
H23 2.257 -0.024 -0.559
H24 1.918 -1.577 0.279
H25 0.202 1.141 -1.633
H26 0.943 -0.045 -2.662
H27 -4.255 -0.661 -1.451
H28 -2.781 -1.581 -1.131
H29 -3.446 -1.563 -2.804